Electron affinities of radicals (computed, gas phase, 298.15 K, ±3 kJ/mol)

| radical | anion | electron affinity (kJ/mol) |
| --- | --- | --- |
| [NH]C(C(=O)NCOc1ccccc1)c1cccs1 | [NH-]C(C(=O)NCOc1ccccc1)c1cccs1 | 205 |
| N[C](C(=O)NCOc1ccccc1)c1cccs1 | N[C-](C(=O)NCOc1ccccc1)c1cccs1 | 158 |
| NC(C(=O)[N]COc1ccccc1)c1cccs1 | NC(C(=O)[N-]COc1ccccc1)c1cccs1 | 343 |
| N[C](C(=O)NCS)c1ccccc1 | N[C-](C(=O)NCS)c1ccccc1 | 160 |
| NC(C(=O)[N]CS)c1ccccc1 | NC(C(=O)[N-]CS)c1ccccc1 | 331 |
| NC(C(=O)NC[S])c1ccccc1 | NC(C(=O)NC[S-])c1ccccc1 | 247 |
| N[C](C(=O)NC[N+](=O)[O-])C(F)(F)F | N[C-](C(=O)NC[N+](=O)[O-])C(F)(F)F | 213 |
| NC(C(=O)[N]C[N+](=O)[O-])C(F)(F)F | NC(C(=O)[N-]C[N+](=O)[O-])C(F)(F)F | 390 |
| NC(C(=O)[N]C[N+](=O)[O-])[N+](=O)[O-] | NC(C(=O)[N-]C[N+](=O)[O-])[N+](=O)[O-] | 407 |
| N[C](C(=O)NC[N+](=O)[O-])c1ccccc1 | N[C-](C(=O)NC[N+](=O)[O-])c1ccccc1 | 163 |
| NC(C(=O)[N]C[N+](=O)[O-])c1ccccc1 | NC(C(=O)[N-]C[N+](=O)[O-])c1ccccc1 | 367 |
| [NH]C(C(=O)NCc1ccccc1)C(F)(F)F | [NH-]C(C(=O)NCc1ccccc1)C(F)(F)F | 220 |
| N[C](C(=O)NCc1ccccc1)C(F)(F)F | N[C-](C(=O)NCc1ccccc1)C(F)(F)F | 173 |
| NC(C(=O)[N]Cc1ccccc1)C(F)(F)F | NC(C(=O)[N-]Cc1ccccc1)C(F)(F)F | 331 |